Computed positions (Å), relaxed molecules. Atoms in no particular order

atom  x (Å)   y (Å)   z (Å)
C1    2.454   0.436   0.444
H2    -5.003  -3.037  1.898
C3    0.475   0.107   -1.216
C4    -1.530  -1.106  -0.381
C5    2.496   1.872   1.007
C6    -3.515  -2.324  0.341
C7    -0.608  -0.667  -1.407
H8    2.676   -0.396  1.109
H9    3.065   0.349   -0.455
H10   1.074   0.353   -2.088
H11   3.401   2.453   0.857
H12   -0.827  -1.004  -2.414
C13   1.273   2.194   0.124
H14   2.234   1.888   2.064
C15   -2.595  -1.887  -0.651
H16   -1.365  -0.796  0.642
H17   -2.780  -2.208  -1.669
H18   0.332   0.398   0.903
H19   0.499   2.849   0.518
C20   0.969   0.674   0.062
C21   -4.310  -2.706  1.166
H22   1.583   2.556   -0.857

Bonds of each atom but hydrogen, with their lengths:
C1: C5 1.543, H8 1.088, H9 1.090, C20 1.552
C3: C7 1.345, H10 1.086, C20 1.483
C4: C7 1.448, C15 1.348, H16 1.082
C5: C1 1.543, H11 1.086, C13 1.542, H14 1.089
C6: C15 1.422, C21 1.208
C7: C3 1.345, C4 1.448, H12 1.084
C13: C5 1.542, H19 1.088, C20 1.551, H22 1.091
C15: C4 1.348, C6 1.422, H17 1.083
C20: C1 1.552, C3 1.483, C13 1.551, H18 1.091
C21: H2 1.061, C6 1.208

Double bonds: C3=C7, C4=C15
Triple bond: C6#C21

C15=C4 E: C6 and C7 on opposite sides
C7=C3 Z: C4 and C20 on the same side

SMILES: C#C/C=C/C=C\C1CCC1

Atoms in the order of the SMILES: C21, C6, C15, C4, C7, C3, C20, C13, C5, C1


atom  x (Å)   y (Å)   z (Å)
O1    -2.491  -0.330  -1.173
C2    0.608   0.868   0.698
H3    -0.244  -1.783  0.485
H4    -0.513  -1.770  -1.291
N5    -1.862  -0.652  -0.177
H6    1.455   -0.396  -0.809
O7    -2.252  -0.533  0.975
H8    0.131   0.627   -1.363
C9    -0.480  -1.177  -0.383
S10   1.526   2.377   0.396
H11   -0.362  1.185   1.075
C12   0.474   -0.004  -0.541
Br13  1.377   -0.184  2.164
H14   2.634   1.775   -0.056

Bonds of each atom but hydrogen, with their lengths:
O1: N5 1.221
C2: S10 1.792, H11 1.088, C12 1.521, Br13 1.961
N5: O1 1.221, O7 1.222, C9 1.493
O7: N5 1.222
C9: H3 1.085, H4 1.085, N5 1.493, C12 1.520
S10: C2 1.792, H14 1.340
C12: C2 1.521, H6 1.090, H8 1.092, C9 1.520
Br13: C2 1.961

Double bond: N5=O7

C2 [C@H]: H11, S10, Br13 anticlockwise seen from C12

SMILES: O=[N+]([O-])CC[C@H](S)Br

Atoms in the order of the SMILES: O7, N5, O1, C9, C12, C2, S10, Br13